Bond lengths and angles (calculated, isolated molecules, atoms numbered as in the SMILES, hydrogens last)

**CS(=O)(=O)[C@H](CCl)c1cnc(Sc2ccccc2)c(C(F)(F)F)c1**

bond	length (Å)
C1-S2	1.764
S2=O3	1.433
S2=O4	1.435
S2-C5	1.806
C5-C6	1.525
C6-Cl7	1.779
C5-C8	1.499
C8:C9	1.387
C9:N10	1.333
N10:C11	1.328
C11-S12	1.766
S12-C13	1.769
C13:C14	1.392
C14:C15	1.389
C15:C16	1.391
C16:C17	1.390
C17:C18	1.390
C11:C19	1.412
C19-C20	1.505
C20-F21	1.334
C20-F22	1.337
C20-F23	1.338
C19:C24	1.382
C24:C8	1.396
C18:C13	1.392

angle	value (degrees)
C1-S2-O3	108.4
C1-S2-O4	108.5
C1-S2-C5	104.0
O3-S2-O4	120.0
O3-S2-C5	107.1
O4-S2-C5	107.8
S2-C5-C6	106.3
S2-C5-C8	112.1
C6-C5-C8	114.2
C5-C6-Cl7	109.6
C5-C8-C9	120.2
C5-C8-C24	122.7
C9-C8-C24	117.1
C8-C9-N10	124.3

**CC[C@H](N)C(=O)NC[N+](=O)[O-]**

bond	length (Å)
C1-C2	1.523
C2-C3	1.529
C3-N4	1.464
C3-C5	1.527
C5=O6	1.214
C5-N7	1.370
N7-C8	1.402
C8-N9	1.532
N9=O10	1.216
N9-O11	1.218

angle	value (degrees)
C1-C2-C3	113.5
C2-C3-N4	115.8
C2-C3-C5	110.0
N4-C3-C5	110.2
C3-C5-O6	122.8
C3-C5-N7	114.6
O6-C5-N7	122.5
C5-N7-C8	119.3
N7-C8-N9	112.4
C8-N9-O10	118.7
C8-N9-O11	115.0
O10-N9-O11	126.2

**O=[N+]([O-])C/C=N\CCO**

bond	length (Å)
O1=N2	1.221
N2-O3	1.220
N2-C4	1.493
C4-C5	1.509
C5=N6	1.267
N6-C7	1.452
C7-C8	1.513
C8-O9	1.423

angle	value (degrees)
O1-N2-O3	125.6
O1-N2-C4	116.7
O3-N2-C4	117.7
N2-C4-C5	108.6
C4-C5-N6	128.1
C5-N6-C7	120.7
N6-C7-C8	110.0
C7-C8-O9	107.5